**Calculated bonds broken and formed (gas phase, 298.15 K, bond dissociation enthalpies in kJ/mol, ±2 kJ/mol)**

O=[N+]([O-])NCC(O)CF + O → O=[N+]([O-])NCC(O)O + CF; broken C-C in O=[N+]([O-])NCC(O)CF 369.0, O-H in O 496.4; formed C-O in O=[N+]([O-])NCC(O)O 412.4, C-H in CF 422.7; ΔH 865.4 - 835.1 = 30.3 kJ/mol

O=[N+]([O-])OCC(O)CCl + [H][H] → O=[N+]([O-])OCCO + CCl; broken C-C in O=[N+]([O-])OCC(O)CCl 347.1, H-H in [H][H] 435.4; formed C-H in O=[N+]([O-])OCCO 390.0, C-H in CCl 414.8; ΔH 782.5 - 804.8 = -22.3 kJ/mol

OC(CBr)CBr + F → OC(F)CBr + CBr; broken C-C in OC(CBr)CBr 349.4, F-H in F 570.3; formed C-F in OC(F)CBr 473.7, C-H in CBr 420.9; ΔH 919.7 - 894.6 = 25.1 kJ/mol

OC(CBr)Cc1ccccc1 + S → OC(CS)Cc1ccccc1 + Br; broken C-Br in OC(CBr)Cc1ccccc1 304.2, S-H in S 380.5; formed C-S in OC(CS)Cc1ccccc1 321.0, Br-H in Br 364.7; ΔH 684.7 - 685.7 = -1.0 kJ/mol